# Bond dissociation enthalpy by substituent, calculated (isolated molecules, 298.15 K, ±0.6 kcal/mol)

substituent	molecule	product	bond dissociation enthalpy (kcal/mol)
dimethylamino	CN(C)c1ccc(Cc2ccccc2)[nH]1	CN(C)c1c[c]c(Cc2ccccc2)[nH]1 + [H]	118.9
cyclopropyl	c1ccc(Cc2ccc(C3CC3)[nH]2)cc1	[c]1cc(C2CC2)[nH]c1Cc1ccccc1 + [H]	119.1
methylsulfonyl	CS(=O)(=O)c1ccc(Cc2ccccc2)[nH]1	CS(=O)(=O)c1c[c]c(Cc2ccccc2)[nH]1 + [H]	119.6
isopropyl	CC(C)c1ccc(Cc2ccccc2)[nH]1	CC(C)c1c[c]c(Cc2ccccc2)[nH]1 + [H]	119.1
tert-butyl	CC(C)(C)c1ccc(Cc2ccccc2)[nH]1	CC(C)(C)c1c[c]c(Cc2ccccc2)[nH]1 + [H]	119.1

substituent	molecule	product	bond dissociation enthalpy (kcal/mol)
methylthio	COC(=O)CNC(=O)c1cccc(SC)c1	COC(=O)C[NH] + CSc1cccc([C]=O)c1	97.1
vinyl	C=Cc1cccc(C(=O)NCC(=O)OC)c1	C=Cc1cccc([C]=O)c1 + COC(=O)C[NH]	97.0
acetamido	COC(=O)CNC(=O)c1cccc(NC(C)=O)c1	COC(=O)C[NH] + CC(=O)Nc1cccc([C]=O)c1	97.5
dimethylamino	COC(=O)CNC(=O)c1cccc(N(C)C)c1	COC(=O)C[NH] + CN(C)c1cccc([C]=O)c1	96.8
cyano	COC(=O)CNC(=O)c1cccc(C#N)c1	COC(=O)C[NH] + N#Cc1cccc([C]=O)c1	98.0

substituent	molecule	product	bond dissociation enthalpy (kcal/mol)
hydroxymethyl	CC#C[SiH2]CCO	CC#C[SiH2] + [CH2]CO	87.3
chloro	CC#C[SiH2]CCl	CC#C[SiH2] + [CH2]Cl	83.7
4-cyanophenyl	CC#C[SiH2]Cc1ccc(C#N)cc1	CC#C[SiH2] + [CH2]c1ccc(C#N)cc1	75.8
formyl	CC#C[SiH2]CC=O	CC#C[SiH2] + [CH2]C=O	81.4
acetoxy	CC#C[SiH2]COC(C)=O	CC#C[SiH2] + [CH2]OC(C)=O	81.9